Calculated bond lengths and angles (isolated molecules, atoms numbered as in the SMILES, hydrogens last):

CC[C@](N)(C#N)S(C)(=O)=O

bond: length (Å)
C1-C2: 1.521
C2-C3: 1.537
C3-N4: 1.451
C3-C5: 1.467
C5#N6: 1.156
C3-S7: 1.833
S7-C8: 1.761
S7=O9: 1.430
S7=O10: 1.435
C1-H11: 1.088
C1-H12: 1.090
C1-H13: 1.090
C2-H14: 1.091
C2-H15: 1.089
N4-H16: 1.011
N4-H17: 1.013
C8-H18: 1.088
C8-H19: 1.086
C8-H20: 1.085

angle: value (degrees)
C1-C2-C3: 112.3
C2-C3-N4: 116.9
C2-C3-C5: 110.4
C2-C3-S7: 106.5
N4-C3-C5: 109.0
N4-C3-S7: 105.4
C5-C3-S7: 108.2
C3-C5-N6: 179.2
C3-S7-C8: 104.2
C3-S7-O9: 108.0
C3-S7-O10: 104.7
C8-S7-O9: 109.2
C8-S7-O10: 109.0
O9-S7-O10: 120.4

C#C[C@H]1SC[C@]2(C#C)C[C@@]3(NN)NC[C@@]23S1

bond: length (Å)
C1#C2: 1.204
C2-C3: 1.452
C3-S4: 1.812
S4-C5: 1.800
C5-C6: 1.532
C6-C7: 1.453
C7#C8: 1.206
C6-C9: 1.568
C9-C10: 1.546
C10-N11: 1.422
N11-N12: 1.433
C10-N13: 1.471
N13-C14: 1.488
C14-C15: 1.550
C15-S16: 1.781
S16-C3: 1.823
C15-C6: 1.553
C15-C10: 1.557
C1-H17: 1.062
C3-H18: 1.091
C5-H19: 1.089
C5-H20: 1.091
C8-H21: 1.062
C9-H22: 1.087
C9-H23: 1.087
N11-H24: 1.016
N12-H25: 1.015
N12-H26: 1.010
N13-H27: 1.013
C14-H28: 1.089
C14-H29: 1.091

angle: value (degrees)
C1-C2-C3: 178.7
C2-C3-S4: 109.8
C2-C3-S16: 107.3
S4-C3-S16: 112.9
C3-S4-C5: 95.0
S4-C5-C6: 114.9
C5-C6-C7: 111.8
C5-C6-C9: 108.0
C5-C6-C15: 112.6
C7-C6-C9: 117.8
C7-C6-C15: 116.5
C9-C6-C15: 88.0
C6-C7-C8: 179.2
C6-C9-C10: 90.1

C=C[C@H](O/C=C/C(=O)O)c1ccc(C#N)cc1

bond: length (Å)
C1=C2: 1.330
C2-C3: 1.497
C3-O4: 1.432
O4-C5: 1.340
C5=C6: 1.340
C6-C7: 1.466
C7=O8: 1.207
C7-O9: 1.352
C3-C10: 1.513
C10:C11: 1.393
C11:C12: 1.386
C12:C13: 1.396
C13-C14: 1.434
C14#N15: 1.158
C13:C16: 1.396
C16:C17: 1.387
C17:C10: 1.393
C1-H18: 1.080
C1-H19: 1.082
C2-H20: 1.083
C3-H21: 1.093
C5-H22: 1.081
C6-H23: 1.077
O9-H24: 0.965
C11-H25: 1.082
C12-H26: 1.080
C16-H27: 1.080
C17-H28: 1.081

angle: value (degrees)
C1-C2-C3: 122.9
C2-C3-O4: 106.4
C2-C3-C10: 110.9
O4-C3-C10: 111.4
C3-O4-C5: 117.3
O4-C5-C6: 128.1
C5-C6-C7: 117.5
C6-C7-O8: 126.5
C6-C7-O9: 111.2
O8-C7-O9: 122.2
C3-C10-C11: 119.5
C3-C10-C17: 120.8
C11-C10-C17: 119.6
C10-C11-C12: 120.6

C=C[C@H](O/C=C\C(=O)O)c1ccc(C#N)cc1

bond: length (Å)
C1=C2: 1.331
C2-C3: 1.500
C3-O4: 1.426
O4-C5: 1.338
C5=C6: 1.341
C6-C7: 1.464
C7=O8: 1.207
C7-O9: 1.355
C3-C10: 1.513
C10:C11: 1.395
C11:C12: 1.385
C12:C13: 1.398
C13-C14: 1.435
C14#N15: 1.158
C13:C16: 1.394
C16:C17: 1.389
C17:C10: 1.391
C1-H18: 1.081
C1-H19: 1.080
C2-H20: 1.083
C3-H21: 1.096
C5-H22: 1.085
C6-H23: 1.077
O9-H24: 0.965
C11-H25: 1.082
C12-H26: 1.080
C16-H27: 1.080
C17-H28: 1.082

angle: value (degrees)
C1-C2-C3: 124.1
C2-C3-O4: 107.4
C2-C3-C10: 110.9
O4-C3-C10: 110.9
C3-O4-C5: 115.7
O4-C5-C6: 123.3
C5-C6-C7: 123.8
C6-C7-O8: 127.2
C6-C7-O9: 110.7
O8-C7-O9: 122.1
C3-C10-C11: 119.5
C3-C10-C17: 120.7
C11-C10-C17: 119.8
C10-C11-C12: 120.2

O=C(Oc1nnsn1)c1ccccc1CCCOCOC(F)(F)F

bond: length (Å)
O1=C2: 1.198
C2-O3: 1.387
O3-C4: 1.352
C4:N5: 1.364
N5:N6: 1.292
N6:S7: 1.659
S7:N8: 1.616
C2-C9: 1.478
C9:C10: 1.400
C10:C11: 1.385
C11:C12: 1.390
C12:C13: 1.388
C13:C14: 1.397
C14-C15: 1.507
C15-C16: 1.533
C16-C17: 1.516
C17-O18: 1.435
O18-C19: 1.374
C19-O20: 1.438
O20-C21: 1.343
C21-F22: 1.324
C21-F23: 1.336
C21-F24: 1.333
N8:C4: 1.309
C14:C9: 1.407
C10-H25: 1.079
C11-H26: 1.080
C12-H27: 1.081
C13-H28: 1.082
C15-H29: 1.090
C15-H30: 1.087
C16-H31: 1.090
C16-H32: 1.092
C17-H33: 1.091
C17-H34: 1.088
C19-H35: 1.089
C19-H36: 1.086

angle: value (degrees)
O1-C2-O3: 120.8
O1-C2-C9: 128.0
O3-C2-C9: 111.2
C2-O3-C4: 114.4
O3-C4-N5: 119.2
O3-C4-N8: 121.9
N5-C4-N8: 118.8
C4-N5-N6: 110.4
N5-N6-S7: 109.0
N6-S7-N8: 96.7
S7-N8-C4: 105.0
C2-C9-C10: 118.8
C2-C9-C14: 120.7
C10-C9-C14: 120.5